## Calculated geometry (gas phase, Å, at the energy minimum)

33
C12H18N2O
C -1.833 -0.694 1.000
H 0.296 2.257 3.809
C -0.904 -0.076 -1.301
O 3.382 -0.755 1.684
N 1.244 -1.183 1.068
H -1.534 -1.738 0.864
H -2.431 0.969 -0.224
H 0.659 -1.748 0.480
H -0.760 2.618 -1.774
H -1.963 0.169 -3.211
C 2.585 -1.412 1.038
N 0.173 1.510 3.154
H 3.694 -2.146 -0.617
H 3.586 -3.258 0.740
H -0.065 1.206 -4.446
H -0.061 0.421 -0.812
H 2.197 -3.057 -0.345
H -2.939 -0.592 -0.848
C -2.109 -0.065 -0.370
C -1.068 2.108 -2.676
C 3.024 -2.545 0.141
C 0.611 -0.177 1.808
H 2.219 0.890 2.918
C -0.047 1.244 -3.368
H -1.950 1.568 2.934
H -0.597 -1.112 -1.490
H -2.763 -0.726 1.569
C -0.800 0.038 1.801
C -1.178 0.612 -2.611
C -1.027 1.094 2.652
H 0.937 1.185 -2.926
H -1.770 2.651 -3.289
C 1.192 0.743 2.652
SMILES: CC(=O)Nc1c[nH]cc1CCCC1CC1

19
C5H8N4O2
C 0.026 0.425 1.954
H 1.395 -3.488 -0.895
N 0.349 -0.515 -0.356
O -1.834 1.014 -1.752
H -0.082 -0.469 -1.262
C 1.519 -2.458 -1.215
H -1.503 1.192 -2.636
N -1.211 2.224 1.378
N -0.633 1.531 2.374
O 1.628 -1.729 1.062
H -0.729 1.862 3.314
N -1.203 2.065 -0.982
H 0.908 -2.273 -2.095
H 2.566 -2.311 -1.472
C -0.880 1.553 0.286
H 0.541 -0.244 2.615
H -1.921 2.770 -0.844
C 1.179 -1.553 -0.057
C -0.115 0.406 0.583
SMILES: CC(=O)Nc1c[nH]nc1NO